Bonds broken and formed (calculated, gas phase, 298.15 K, bond dissociation enthalpies in kJ/mol, machine-learned potential, ±2 kJ/mol):

OC=CO + Br → OC=CBr + O; broken C-O in OC=CO 454.0, Br-H in Br 364.7; formed C-Br in OC=CBr 349.7, O-H in O 496.4; ΔH 818.7 - 846.1 = -27.4 kJ/mol

O=CN(CS)CCCO + F → OCCF + CN(C=O)CS; broken C-C in O=CN(CS)CCCO 361.6, F-H in F 570.3; formed C-F in OCCF 475.9, C-H in CN(C=O)CS 396.6; ΔH 931.9 - 872.5 = 59.4 kJ/mol

CC(=O)CC(O)(O)Cc1ccc(C)cc1 + ClCl → CCl + CC(=O)CC(O)(O)Cc1ccc(Cl)cc1; broken C-C in CC(=O)CC(O)(O)Cc1ccc(C)cc1 432.4, Cl-Cl in ClCl 242.0; formed C-Cl in CCl 349.7, C-Cl in CC(=O)CC(O)(O)Cc1ccc(Cl)cc1 406.5; ΔH 674.4 - 756.2 = -81.8 kJ/mol

C=CCNC=CNC(C)=O + BrBr → C=CCNBr + CC(=O)NC=CBr; broken N-C in C=CCNC=CNC(C)=O 421.2, Br-Br in BrBr 192.5; formed N-Br in C=CCNBr 210.1, C-Br in CC(=O)NC=CBr 348.8; ΔH 613.7 - 558.9 = 54.8 kJ/mol